Isomers (calculated, isolated molecules, 298.15 K):

**C9H18BNO2 (±0.6 kcal/mol)**

isomer: ΔH relative to the lowest isomer listed (kcal/mol)
OB(O)[C@@H]1CCN[C@@H]2CCCC[C@H]21: 0.0
OB(O)[C@@]12CCCC[C@@H]1CCCN2: 3.5
C=C[C@H](C[C@H](C=C)B(O)O)N(C)C: 44.2

**C6H9ClO3 (±0.2 kcal/mol)**

COC(=O)[C@@H]1C[C@@H](Cl)CO1: 0.0
COC(=O)[C@@H]1C[C@H](Cl)CO1: 0.4

**C13H13ClN6O2S (±0.3 kcal/mol)**

N[C@@H](Cl)[C@H]1NC[C@H]1C#Cc1cncc2ncc(S(N)(=O)=O)nc12: 0.0
N[C@@H](Cl)[C@@H]1NC[C@H]1C#Cc1cncc2ncc(S(N)(=O)=O)nc12: 1.9
N[C@@H](Cl)[C@@H]1NC[C@@H]1C#Cc1cncc2ncc(S(N)(=O)=O)nc12: 2.3
N[C@@H](Cl)[C@H]1NC[C@@H]1C#Cc1cncc2ncc(S(N)(=O)=O)nc12: 3.6

**C12H21BN4O2 (±0.3 kcal/mol)**

CC[C@@H]1C[C@@H](/N=N/c2cn[nH]c2)CC[C@@]1(C)B(O)O: 0.0
CC[C@@H]1C[C@@H](/N=N/c2cn[nH]c2)CC[C@]1(C)B(O)O: 0.6
CC[C@@H]1C[C@H](/N=N/c2cn[nH]c2)CC[C@@]1(C)B(O)O: 1.0
CC[C@@H]1C[C@@H](/N=N\c2cn[nH]c2)CC[C@]1(C)B(O)O: 12.2

**C9H17BrO (±0.5 kcal/mol)**

CC(C)[C@@H]1CC[C@@H](O)[C@H](Br)C1: 0.0
CC(C)(C)[C@@H]1CCC[C@@H](Br)O1: 5.1
CC(=O)[C@@H](Br)CCC(C)(C)C: 5.3
OCC[C@@H](Br)CCC1CCC1: 29.9
CC(C)(C)CC[C@@H](Br)[C@@H]1CO1: 32.6
CO[C@@H]1CC[C@]1(Br)C(C)(C)C: 34.4

**C10H6FN5O (±0.7 kcal/mol)**

N#Cc1cc(/C=N/c2cc(F)nc(N)n2)co1: 0.0
COc1nnc(F)c(C#Cc2cccnn2)n1: 85.8

**C15H16ClFN4O2 (±0.3 kcal/mol)**

C#Cc1c(F)c(NC(=O)N[C@@H]2CCCCN2)cc(/C=N/O)c1Cl: 0.0
C#Cc1c(F)c(NC(=O)N[C@@H]2CCCCN2)cc(/C=N\O)c1Cl: 3.0

**C7H6BrNOS (±0.2 kcal/mol)**

O=C(Cc1cccs1)/N=C\Br: 0.0
O=C(Cc1cccs1)/N=C/Br: 1.7